Computed geometry of C=C([SiH3])CO/C=C\P(C)C, C7H15OPSi (isolated molecules, Å, at the energy minimum):

25
C=C([SiH3])CO/C=C\P(C)C C7H15OPSi
C 2.572 -0.911 2.753
C 2.179 -0.242 1.662
Si 1.746 1.576 1.730
C 2.074 -0.946 0.338
O 0.884 -0.577 -0.359
C -0.262 -1.046 0.210
C -1.450 -0.530 -0.111
P -1.651 0.902 -1.205
C -1.101 0.184 -2.806
C -3.471 0.798 -1.446
H 2.688 -0.420 3.709
H 2.796 -1.972 2.718
H 2.435 2.294 0.640
H 2.209 2.090 3.035
H 0.293 1.781 1.602
H 2.112 -2.033 0.461
H 2.886 -0.643 -0.322
H -0.137 -1.869 0.906
H -2.321 -0.973 0.354
H -1.323 0.892 -3.605
H -1.597 -0.764 -3.015
H -0.025 0.027 -2.771
H -3.976 1.054 -0.515
H -3.772 1.524 -2.201
H -3.786 -0.196 -1.762

Rotational constants (GHz): 1.840, 0.463, 0.432